**Calculated reaction thermochemistry (gas phase, 298.15 K, ±0.02 to 0.06 eV)**

reaction	type	heat of reaction (eV)	Gibbs energy of reaction (eV)
CCC1OCCC(Cl)O1 + Cl (hydrogen chloride) -> CCC1OCCCO1 + ClCl (chlorine)	reverse of the chlorination of a saturated carbon	1.456	1.430
CC(Cl)C1OCCCO1 + Cl (hydrogen chloride) -> CCC1OCCCO1 + ClCl (chlorine)	reverse of the chlorination of a saturated carbon	1.273	1.242
CC (ethane) + CC1OCCCO1 -> CCC1OCCCO1 + C (methane)	reverse of the exchange of groups with methane	-0.109	-0.075
CCC1S(=O)C(F)NCC1(C)C + O (water) -> CCC1SC(F)NCC1(C)C + OO (hydrogen peroxide)	reverse of the oxidation of the sulfur atom with hydrogen peroxide	2.063	1.987
CC (ethane) + CC1SC(F)NCC1(C)C -> CCC1SC(F)NCC1(C)C + C (methane)	reverse of the exchange of groups with methane	-0.197	-0.172
CCC1(Cl)SC(F)NCC1(C)C + Cl (hydrogen chloride) -> CCC1SC(F)NCC1(C)C + ClCl (chlorine)	reverse of the chlorination of a saturated carbon	1.194	1.135
CCC1SC(F)(Cl)NCC1(C)C + Cl (hydrogen chloride) -> CCC1SC(F)NCC1(C)C + ClCl (chlorine)	reverse of the chlorination of a saturated carbon	1.252	1.218
CCCC(C)(c1cccc(C#N)c1)C(Cl)C(F)(F)F + Cl (hydrogen chloride) -> CCCC(C)(CC(F)(F)F)c1cccc(C#N)c1 + ClCl (chlorine)	reverse of the chlorination of a saturated carbon	0.980	0.920
CC(C)(CC(F)(F)F)c1cccc(C#N)c1 + CCC (propane) -> CCCC(C)(CC(F)(F)F)c1cccc(C#N)c1 + C (methane)	reverse of the exchange of groups with methane	-0.106	-0.038
CCCC(CCl)(CC(F)(F)F)c1cccc(C#N)c1 + Cl (hydrogen chloride) -> CCCC(C)(CC(F)(F)F)c1cccc(C#N)c1 + ClCl (chlorine)	reverse of the chlorination of a saturated carbon	1.180	1.144
CCCC(C)(CC)c1cccc(C#N)c1 + FC(F)F (fluoroform) -> CCCC(C)(CC(F)(F)F)c1cccc(C#N)c1 + C (methane)	reverse of the exchange of groups with methane	-0.307	-0.206
CNc1nnc(C(C)(CC(C)Cl)NN)s1 + Cl (hydrogen chloride) -> CCCC(C)(NN)c1nnc(NC)s1 + ClCl (chlorine)	reverse of the chlorination of a saturated carbon	1.394	1.334
CCC (propane) + CNc1nnc(C(C)(C)NN)s1 -> CCCC(C)(NN)c1nnc(NC)s1 + C (methane)	reverse of the exchange of groups with methane	-0.009	0.074
CC (ethane) + CCCC(NN)c1nnc(NC)s1 -> CCCC(C)(NN)c1nnc(NC)s1 + C (methane)	reverse of the exchange of groups with methane	-0.182	-0.104
CCC(Cl)C(C)(NN)c1nnc(NC)s1 + Cl (hydrogen chloride) -> CCCC(C)(NN)c1nnc(NC)s1 + ClCl (chlorine)	reverse of the chlorination of a saturated carbon	1.386	1.354
CCCC(C)N1CSCCCC1NC(C)=O + CCl (chloromethane) -> CCCC(CCl)N1CSCCCC1NC(C)=O + C (methane)	reverse of the exchange of groups with methane	-0.242	-0.183
CC(=O)O (acetic acid) + CCCC(CCl)N1CSCCCC1N -> CCCC(CCl)N1CSCCCC1NC(C)=O + O (water)	reverse of the hydrolysis of the C(=O)-N bond	-0.342	-0.258
CCCC(CO)N1CSCCCC1NC(C)=O + Cl (hydrogen chloride) -> CCCC(CCl)N1CSCCCC1NC(C)=O + O (water)	reverse of the exchange of chlorine for hydroxyl	-0.317	-0.346
C=C(CCC)N1CSCCCC1NC(C)=O + Cl (hydrogen chloride) -> CCCC(CCl)N1CSCCCC1NC(C)=O	reverse of the loss of hydrogen chloride	-0.456	0.030
CCCC1(NC(=O)c2noc(Cl)n2)CC(C(CC)CO)CCCN1 + Cl (hydrogen chloride) -> CCCC1(NC(=O)c2ncon2)CC(C(CC)CO)CCCN1 + ClCl (chlorine)	reverse of the chlorination of the aromatic ring	0.960	0.947
CCCC1(NC(=O)c2ncon2)CC(C(CO)CCCl)CCCN1 + Cl (hydrogen chloride) -> CCCC1(NC(=O)c2ncon2)CC(C(CC)CO)CCCN1 + ClCl (chlorine)	reverse of the chlorination of a saturated carbon	1.109	1.074
CCCC1(NC(=O)c2noc([N+](=O)[O-])n2)CC(C(CC)CO)CCCN1 + O (water) -> CCCC1(NC(=O)c2ncon2)CC(C(CC)CO)CCCN1 + O[N+](=O)[O-] (nitric acid)	reverse of the nitration of the aromatic ring with nitric acid	0.563	0.495
CCC(CO)C1CCCNC(NC(=O)c2ncon2)(C(Cl)CC)C1 + Cl (hydrogen chloride) -> CCCC1(NC(=O)c2ncon2)CC(C(CC)CO)CCCN1 + ClCl (chlorine)	reverse of the chlorination of a saturated carbon	1.126	1.092
CC1CCCCC1 (methylcyclohexane) + CCC (propane) -> CCCC1CCCCC1 + C (methane)	reverse of the exchange of groups with methane	-0.090	-0.030
CCCC1CCCCC1Cl + Cl (hydrogen chloride) -> CCCC1CCCCC1 + ClCl (chlorine)	reverse of the chlorination of a saturated carbon	1.410	1.370
CCCC1(Cl)CCCCC1 + Cl (hydrogen chloride) -> CCCC1CCCCC1 + ClCl (chlorine)	reverse of the chlorination of a saturated carbon	1.480	1.431
CC (ethane) + CCC1CCCCC1 (ethylcyclohexane) -> CCCC1CCCCC1 + C (methane)	reverse of the exchange of groups with methane	-0.116	-0.086